Computed bonds broken and formed (isolated molecules, 298.15 K, bond dissociation enthalpies in kcal/mol, machine-learned potential, ±0.7 kcal/mol):

CCc1c(F)c(C)cc(F)c1NC(=O)c1ccccc1 + Cl -> Cc1cc(F)c(NC(=O)c2ccccc2)c(C(C)Cl)c1F + [H][H]
Broken: C-H in CCc1c(F)c(C)cc(F)c1NC(=O)c1ccccc1 90.9, Cl-H in Cl 103.0
Formed: C-Cl in Cc1cc(F)c(NC(=O)c2ccccc2)c(C(C)Cl)c1F 75.0, H-H in [H][H] 104.1
ΔH = 193.9 - 179.1 = 14.8 kcal/mol